Conformers (computed, isolated molecules, atoms numbered as in the SMILES, hydrogens last, ±0.1 kcal/mol)

**C=C[C@@]1(C(=O)CN)CC[C@H](F)[C@@H]1C**

conformer: shape, relative energy (kcal/mol)
1: C1-C2-C3-C4 -119°; C2-C3-C4-O5 -55°; C3-C4-C6-N7 175°; C4-C6-N7-H19 -65°, 0.00
2: C1-C2-C3-C4 -107°; C2-C3-C4-O5 137°; C3-C4-C6-N7 -166°; C4-C6-N7-H19 67°, 0.65
3: C1-C2-C3-C4 -119°; C2-C3-C4-O5 -82°; C3-C4-C6-N7 -169°; C4-C6-N7-H19 62°, 0.78
4: C1-C2-C3-C4 124°; C2-C3-C4-O5 137°; C3-C4-C6-N7 -153°; C4-C6-N7-H19 -36°, 1.26
5: C1-C2-C3-C4 129°; C2-C3-C4-O5 -53°; C3-C4-C6-N7 170°; C4-C6-N7-H19 -72°, 1.52

**C=C[C@@]1(C(=O)CN)CC[C@H](F)[C@H]1C**

1: C1-C2-C3-C4 -100°; C2-C3-C4-O5 104°; C3-C4-C6-N7 165°; C4-C6-N7-H19 -58°, 0.00
2: C1-C2-C3-C4 -122°; C2-C3-C4-O5 -119°; C3-C4-C6-N7 -174°; C4-C6-N7-H19 -48°, 0.58
3: C1-C2-C3-C4 92°; C2-C3-C4-O5 95°; C3-C4-C6-N7 164°; C4-C6-N7-H19 -59°, 0.90
4: C1-C2-C3-C4 -105°; C2-C3-C4-O5 132°; C3-C4-C6-N7 -166°; C4-C6-N7-H19 63°, 1.12
5: C1-C2-C3-C4 18°; C2-C3-C4-O5 -112°; C3-C4-C6-N7 -154°; C4-C6-N7-H19 -40°, 1.34